Relaxed molecules: computed positions (Å); atoms in no particular order

C1: at (-0.60, -1.10, -1.87)
H2: at (1.27, 3.90, 5.16)
C3: at (-1.29, 1.25, 2.67)
H4: at (1.07, -4.38, -5.59)
O5: at (-2.33, 1.02, 3.57)
H6: at (2.47, -0.46, -0.63)
C7: at (-0.27, -1.98, -2.89)
H8: at (-1.87, 1.02, -0.75)
H9: at (-1.91, 0.84, 4.41)
C10: at (1.72, -0.88, -1.27)
C11: at (2.06, -1.74, -2.29)
H12: at (-0.16, -4.35, -4.31)
O13: at (-0.67, 2.53, 2.92)
H14: at (-0.04, -2.99, -5.45)
H15: at (3.09, -2.01, -2.48)
C16: at (1.07, -2.30, -3.11)
C17: at (0.75, 3.88, 4.21)
C18: at (-1.31, 0.93, 0.17)
H19: at (-1.05, -2.40, -3.50)
H20: at (-0.51, 0.50, 2.75)
C21: at (0.03, 2.58, 4.06)
C22: at (0.53, -3.74, -4.90)
H23: at (1.46, 4.00, 3.39)
O24: at (1.51, -3.14, -4.07)
O25: at (0.06, 1.66, 4.85)
C26: at (-1.89, 1.33, 1.30)
C27: at (0.06, 0.37, 0.08)
H28: at (-1.65, -0.87, -1.70)
O29: at (0.91, 0.64, 0.92)
H30: at (-2.90, 1.74, 1.28)
C31: at (0.38, -0.54, -1.05)
H32: at (0.04, 4.70, 4.15)

Bonds of each atom but hydrogen, with their lengths:
C1: C7 1.39, H28 1.09, C31 1.40
C3: O5 1.39, O13 1.44, H20 1.09, C26 1.50
O5: C3 1.39, H9 0.96
C7: C1 1.39, C16 1.40, H19 1.08
C10: H6 1.07, C11 1.38, C31 1.40
C11: C10 1.38, H15 1.08, C16 1.40
O13: C3 1.44, C21 1.34
C16: C7 1.40, C11 1.40, O24 1.35
C17: H2 1.08, C21 1.49, H23 1.09, H32 1.09
C18: H8 1.08, C26 1.33, C27 1.48
C21: O13 1.34, C17 1.49, O25 1.21
C22: H4 1.09, H12 1.09, H14 1.09, O24 1.42
O24: C16 1.35, C22 1.42
O25: C21 1.21
C26: C3 1.50, C18 1.33, H30 1.09
C27: C18 1.48, O29 1.23, C31 1.49
O29: C27 1.23
C31: C1 1.40, C10 1.40, C27 1.49

Double bonds: C18=C26, C21=O25, C27=O29
Aromatic bonds: C1:C7, C1:C31, C7:C16, C10:C11, C10:C31, C11:C16

SMILES: COc1ccc(C(=O)/C=C\[C@H](O)OC(C)=O)cc1

Atoms in the order of the SMILES: C22, O24, C16, C11, C10, C31, C27, O29, C18, C26, C3, O5, O13, C21, C17, O25, C1, C7

H1: at (1.70, -0.42, -1.27)
H2: at (-2.01, -2.19, -0.88)
C3: at (0.52, 0.44, 0.30)
N4: at (-1.24, -1.75, -0.40)
C5: at (0.30, 0.32, 1.67)
C6: at (-0.17, 2.73, 0.54)
C7: at (-0.15, 1.42, 2.39)
N8: at (-0.38, 2.61, 1.85)
F9: at (-0.62, -0.48, -2.26)
C10: at (-0.20, -1.38, -1.26)
H11: at (-0.32, 1.34, 3.46)
C12: at (0.27, -2.58, -1.99)
C13: at (0.28, 1.69, -0.27)
C14: at (0.97, -0.73, -0.52)
H15: at (-1.57, -0.95, 0.13)
H16: at (0.47, -0.63, 2.17)
N17: at (0.67, -3.51, -2.55)
H18: at (0.43, 1.85, -1.33)
H19: at (-0.36, 3.70, 0.11)
H20: at (1.42, -1.49, 0.11)

Bonds of each atom but hydrogen, with their lengths:
C3: C5 1.39, C13 1.39, C14 1.50
N4: H2 1.01, C10 1.40, H15 1.01
C5: C3 1.39, C7 1.39, H16 1.09
C6: N8 1.33, C13 1.39, H19 1.08
C7: C5 1.39, N8 1.33, H11 1.09
N8: C6 1.33, C7 1.33
F9: C10 1.41
C10: N4 1.40, F9 1.41, C12 1.48, C14 1.53
C12: C10 1.48, N17 1.16
C13: C3 1.39, C6 1.39, H18 1.08
C14: H1 1.09, C3 1.50, C10 1.53, H20 1.08
N17: C12 1.16

Triple bond: C12#N17
Aromatic bonds: C3:C5, C3:C13, C5:C7, C6:N8, C6:C13, C7:N8

SMILES: N#C[C@](N)(F)Cc1ccncc1

Atoms in the order of the SMILES: N17, C12, C10, N4, F9, C14, C3, C5, C7, N8, C6, C13